Computed vibrations (gas phase, harmonic)

C=C[C@@H](S/C=C\N)[Si](C)(C)C, C8H17NSSi:

Harmonic vibrations (cm^-1): 22, 35, 40, 72, 102, 132, 142, 159, 160, 169, 185, 200, 212, 243, 264, 280, 321, 376, 411, 499, 596, 608, 637, 651, 674, 680, 702, 712, 727, 757, 786, 793, 815, 865, 867, 883, 919, 952, 961, 1015, 1082, 1124, 1135, 1156, 1254, 1286, 1289, 1295, 1307, 1321, 1376, 1453, 1456, 1459, 1461, 1468, 1469, 1477, 1621, 1674, 1682, 3026, 3026, 3028, 3028, 3106, 3109, 3110, 3115, 3117, 3118, 3138, 3148, 3178, 3214, 3235, 3527, 3670
Zero-point energy: 612 kJ/mol
Entropy at 298.15 K (vibrations below 60 cm^-1 counted as 60): 535.4 J/(mol K)
Rotational constants (GHz): 1.092, 0.558, 0.489

CC(C)(C)/C=C/C[C@@H]1CO1, C9H16O:

Harmonic vibrations (cm^-1): 35, 59, 85, 122, 190, 236, 255, 275, 288, 307, 336, 348, 406, 422, 449, 500, 569, 761, 796, 828, 880, 909, 946, 951, 955, 961, 979, 1006, 1048, 1051, 1083, 1106, 1133, 1161, 1174, 1222, 1245, 1260, 1287, 1304, 1314, 1334, 1360, 1396, 1402, 1427, 1452, 1469, 1486, 1491, 1494, 1509, 1510, 1526, 1534, 1720, 3023, 3025, 3030, 3032, 3080, 3099, 3101, 3104, 3107, 3108, 3110, 3111, 3112, 3129, 3165, 3205
Zero-point energy: 609 kJ/mol
Entropy at 298.15 K (vibrations below 60 cm^-1 counted as 60): 442.0 J/(mol K)
Rotational constants (GHz): 3.229, 0.504, 0.494

CC(C)(C)/C=C\C[C@@H]1CO1, C9H16O:

Harmonic vibrations (cm^-1): 45, 82, 89, 144, 238, 246, 268, 294, 301, 354, 371, 378, 381, 408, 471, 618, 631, 743, 758, 794, 859, 890, 936, 947, 957, 965, 982, 1009, 1017, 1053, 1057, 1094, 1112, 1166, 1179, 1228, 1246, 1259, 1279, 1302, 1344, 1356, 1395, 1400, 1418, 1432, 1456, 1486, 1488, 1493, 1504, 1512, 1516, 1528, 1536, 1709, 3022, 3024, 3032, 3049, 3096, 3098, 3102, 3105, 3106, 3116, 3118, 3124, 3130, 3139, 3144, 3212
Zero-point energy: 612 kJ/mol
Entropy at 298.15 K (vibrations below 60 cm^-1 counted as 60): 429.2 J/(mol K)
Rotational constants (GHz): 2.307, 0.838, 0.778